Calculated heats of reaction (gas phase, 298.15 K, ±0.7 kcal/mol)

reaction: heat of reaction (kcal/mol); ΔG (kcal/mol)
C#CCNC(=O)NC(=C)C + methane, C ⇌ C#CCNC(=O)NC=C + ethane, CC: 4.9; 3.9
C#CCNC(=O)NC(=C)C + hydrogen, [H][H] ⇌ C#CCNC(=O)NC(C)C: -27.7; -18.8
C#CCNC(=O)NC(=C)C + chlorine, ClCl ⇌ C#CCNC(=O)NC(=C)CCl + hydrogen chloride, Cl: -27.2; -26.2
C#CCNC(=O)NC(=C)C + hydrogen bromide, Br ⇌ C#CCNC(=O)NC(C)(C)Br: -17.2; -5.6
C#CCNC(=O)NC(=C)C + water, O ⇌ C#CCNC(=O)O + C=C(C)N: -0.1; -1.8
C#CCNC(=O)NC(=C)C + hydrogen chloride, Cl ⇌ C#CCNC(=O)NC(C)(C)Cl: -15.5; -4.0
C#CCNC(=O)NC(=C)C + 1,3-butadiene, C=CC=C ⇌ C#CCNC(=O)NC1(C)CC=CCC1: -38.7; -23.0
C#CCNC(=O)NC(=C)C + hydrogen, [H][H] ⇌ C=CCNC(=O)NC(=C)C: -42.3; -33.1
CC(NC(=O)c1ccccc1)C(=O)O + chlorine, ClCl ⇌ O=C(NC(CCl)C(=O)O)c1ccccc1 + hydrogen chloride, Cl: -27.8; -27.0
CC(NC(=O)c1ccccc1)C(=O)O + nitric acid, O[N+](=O)[O-] ⇌ CC(NC(=O)c1ccccc1[N+](=O)[O-])C(=O)O + water, O: -24.8; -23.1
CC(NC(=O)c1ccccc1)C(=O)O + chlorine, ClCl ⇌ CC(NC(=O)c1ccc(Cl)cc1)C(=O)O + hydrogen chloride, Cl: -29.1; -28.7
CC(NC(=O)c1ccccc1)C(=O)O + methane, C ⇌ CC(C)NC(=O)c1ccccc1 + formic acid, O=CO: 8.9; 6.8
CC(NC(=O)c1ccccc1)C(=O)O + chlorine, ClCl ⇌ CC(Cl)(NC(=O)c1ccccc1)C(=O)O + hydrogen chloride, Cl: -26.2; -24.9
CC(NC(=O)c1ccccc1)C(=O)O + methylamine, CN ⇌ CNC(=O)C(C)NC(=O)c1ccccc1 + water, O: -8.6; -7.5
CC(NC(=O)c1ccccc1)C(=O)O + chlorine, ClCl ⇌ CC(NC(=O)c1ccccc1Cl)C(=O)O + hydrogen chloride, Cl: -26.6; -25.0
CC(NC(=O)c1ccccc1)C(=O)O + water, O ⇌ alanine, CC(N)C(=O)O + benzoic acid, O=C(O)c1ccccc1: 5.5; 3.5
COCC(C)N[N+](=O)[O-] + chlorine, ClCl ⇌ COCC(CCl)N[N+](=O)[O-] + hydrogen chloride, Cl: -26.6; -26.1
COCC(C)N[N+](=O)[O-] + methane, C ⇌ CCN[N+](=O)[O-] + CCOC: 6.0; 3.7
COCC(C)N[N+](=O)[O-] + chlorine, ClCl ⇌ CC(COCCl)N[N+](=O)[O-] + hydrogen chloride, Cl: -31.7; -30.9
CS(=O)CC(O)=CC(F)(F)F + hydrogen bromide, Br ⇌ CS(=O)CC(O)(Br)CC(F)(F)F: -13.8; -2.7
CS(=O)CC(O)=CC(F)(F)F + hydrogen chloride, Cl ⇌ CS(=O)CC(O)(Cl)CC(F)(F)F: -12.4; -1.3
CS(=O)CC(O)=CC(F)(F)F + hydrogen chloride, Cl ⇌ CS(=O)CC(O)C(Cl)C(F)(F)F: -4.0; 6.9
CS(=O)CC(O)=CC(F)(F)F + methane, C ⇌ CC=C(O)CS(C)=O + fluoroform, FC(F)F: 6.1; 3.6
CS(=O)CC(O)=CC(F)(F)F + methane, C ⇌ C=C(O)CS(C)=O + CC(F)(F)F: -0.1; -1.8
CS(=O)CC(O)=CC(F)(F)F + water, O ⇌ CS(=O)CC(O)(O)CC(F)(F)F: -14.3; -2.7
CS(=O)CC(O)=CC(F)(F)F + chlorine, ClCl ⇌ O=S(CCl)CC(O)=CC(F)(F)F + hydrogen chloride, Cl: -21.4; -21.1
CS(=O)CC(O)=CC(F)(F)F + water, O ⇌ CS(=O)CC(O)C(O)C(F)(F)F: -4.7; 6.9
CC(=O)Nc1cc(Cc2ccccc2)[nH]n1 + methane, C ⇌ ethane, CC + O=CNc1cc(Cc2ccccc2)[nH]n1: 8.7; 8.5
CC(=O)Nc1cc(Cc2ccccc2)[nH]n1 + chlorine, ClCl ⇌ CC(=O)Nc1cc(C(Cl)c2ccccc2)[nH]n1 + hydrogen chloride, Cl: -27.3; -26.5
CC(=O)Nc1cc(Cc2ccccc2)[nH]n1 + nitric acid, O[N+](=O)[O-] ⇌ CC(=O)Nc1n[nH]c(Cc2ccccc2)c1[N+](=O)[O-] + water, O: -29.1; -26.5
CC(=O)Nc1cc(Cc2ccccc2)[nH]n1 + chlorine, ClCl ⇌ O=C(CCl)Nc1cc(Cc2ccccc2)[nH]n1 + hydrogen chloride, Cl: -26.7; -25.4
CC(=O)Nc1cc(Cc2ccccc2)[nH]n1 + nitric acid, O[N+](=O)[O-] ⇌ CC(=O)Nc1cc(Cc2ccc([N+](=O)[O-])cc2)[nH]n1 + water, O: -29.9; -28.3
CC(=O)Nc1cc(Cc2ccccc2)[nH]n1 + chlorine, ClCl ⇌ CC(=O)Nc1cc(Cc2ccccc2Cl)[nH]n1 + hydrogen chloride, Cl: -30.1; -29.1
CC(=O)Nc1cc(Cc2ccccc2)[nH]n1 + water, O ⇌ acetic acid, CC(=O)O + Nc1cc(Cc2ccccc2)[nH]n1: 3.7; 2.0
CC(=O)Nc1cc(Cc2ccccc2)[nH]n1 + methane, C ⇌ CC(=O)Nc1cc(C)[nH]n1 + toluene, Cc1ccccc1: 2.9; -1.1
CCc1ccc2cc(C(F)(F)F)oc2c1 + nitric acid, O[N+](=O)[O-] ⇌ CCc1ccc2cc(C(F)(F)F)oc2c1[N+](=O)[O-] + water, O: -23.1; -21.3
CCc1ccc2cc(C(F)(F)F)oc2c1 + nitric acid, O[N+](=O)[O-] ⇌ CCc1ccc2c([N+](=O)[O-])c(C(F)(F)F)oc2c1 + water, O: -21.1; -19.3
CCc1ccc2cc(C(F)(F)F)oc2c1 + methane, C ⇌ ethane, CC + Cc1ccc2cc(C(F)(F)F)oc2c1: 2.7; 1.3
CCc1ccc2cc(C(F)(F)F)oc2c1 + chlorine, ClCl ⇌ CCc1ccc2c(Cl)c(C(F)(F)F)oc2c1 + hydrogen chloride, Cl: -24.3; -23.7
CCc1ccc2cc(C(F)(F)F)oc2c1 + chlorine, ClCl ⇌ CC(Cl)c1ccc2cc(C(F)(F)F)oc2c1 + hydrogen chloride, Cl: -29.7; -28.7
CCc1ccc2cc(C(F)(F)F)oc2c1 + chlorine, ClCl ⇌ FC(F)(F)c1cc2ccc(CCCl)cc2o1 + hydrogen chloride, Cl: -28.5; -27.8
CCc1ccc2cc(C(F)(F)F)oc2c1 + chlorine, ClCl ⇌ CCc1cc2oc(C(F)(F)F)cc2cc1Cl + hydrogen chloride, Cl: -28.8; -27.9
CC(CC(N)=O)CC(=O)O + chlorine, ClCl ⇌ CC(Cl)(CC(N)=O)CC(=O)O + hydrogen chloride, Cl: -31.5; -30.4
CC(CC(N)=O)CC(=O)O + chlorine, ClCl ⇌ CC(CC(N)=O)C(Cl)C(=O)O + hydrogen chloride, Cl: -25.1; -24.6
CC(CC(N)=O)CC(=O)O ⇌ CC(C)CC(N)=O + carbon dioxide, O=C=O: -5.0; -17.0
CC(CC(N)=O)CC(=O)O + methane, C ⇌ CCC(C)CC(=O)O + formamide, NC=O: 10.9; 7.4
CC(CC(N)=O)CC(=O)O + methylamine, CN ⇌ CNC(=O)CC(C)CC(N)=O + water, O: -8.1; -7.3
CC(CC(N)=O)CC(=O)O + methanol, CO ⇌ COC(=O)CC(C)CC(N)=O + water, O: -5.4; -4.0
CC(CC(N)=O)CC(=O)O + methane, C ⇌ CCC(C)CC(N)=O + formic acid, O=CO: 12.0; 8.5
CC(CC(N)=O)CC(=O)O + water, O ⇌ CC(CC(=O)O)CC(=O)O + ammonia, N: 2.2; 1.4
CSCC(=O)OC[SiH3] + water, O ⇌ CSCC(=O)O + OC[SiH3]: 5.4; 3.7
CSCC(=O)OC[SiH3] + methane, C ⇌ CCSC + O=COC[SiH3]: 8.7; 6.2
CSCC(=O)OC[SiH3] + methane, C ⇌ CC(=O)OC[SiH3] + dimethyl sulfide, CSC: 1.8; -0.9
CSCC(=O)OC[SiH3] + hydrogen peroxide, OO ⇌ CS(=O)CC(=O)OC[SiH3] + water, O: -51.1; -49.5
CSCC(=O)OC[SiH3] + chlorine, ClCl ⇌ CSCC(=O)OC([SiH3])Cl + hydrogen chloride, Cl: -28.7; -27.4
CSCC(=O)OC[SiH3] + chlorine, ClCl ⇌ CSC(Cl)C(=O)OC[SiH3] + hydrogen chloride, Cl: -25.4; -24.9
C=CC1C2C=CC=CC12 + bromine, BrBr ⇌ C=CC1C2C=CC(Br)C(Br)C12: -19.9; -8.4
C=CC1C2C=CC=CC12 + hydrogen bromide, Br ⇌ C=CC1C2C=CCC(Br)C12: -11.4; -0.8
C=CC1C2C=CC=CC12 + chlorine, ClCl ⇌ C=CC1(Cl)C2C=CC=CC21 + hydrogen chloride, Cl: -27.7; -26.9
C=CC1C2C=CC=CC12 + hydrogen chloride, Cl ⇌ ClCCC1C2C=CC=CC21: -15.1; -4.2
C=CC1C2C=CC=CC12 + hydrogen, [H][H] ⇌ C=CCC1C=CC=CC1: -29.1; -21.4
C=CC1C2C=CC=CC12 + hydrogen bromide, Br ⇌ C=CC1C2C=CC(Br)CC12: -8.9; 1.7
C=CC1C2C=CC=CC12 + 1,3-butadiene, C=CC=C ⇌ C1=CC2C(C=C1)C2C1CC=CCC1: -40.2; -25.8
C=CC1C2C=CC=CC12 + water, O ⇌ OCCC1C2C=CC=CC21: -8.8; 2.2
CN(C)CC(C)(C)C(C)(C)C + chlorine, ClCl ⇌ CN(C)C(Cl)C(C)(C)C(C)(C)C + hydrogen chloride, Cl: -32.5; -31.6
CN(C)CC(C)(C)C(C)(C)C + chlorine, ClCl ⇌ CN(C)CC(C)(CCl)C(C)(C)C + hydrogen chloride, Cl: -28.3; -27.3
CN(C)CC(C)(C)C(C)(C)C + methane, C ⇌ ethane, CC + CC(C)C(C)(C)CN(C)C: 2.0; 0.3
CSCNC(=O)CCO + water, O ⇌ CSCN + O=C(O)CCO: 6.1; 4.4
CSCNC(=O)CCO + methane, C ⇌ 1-propanol, CCCO + CSCNC=O: 11.7; 8.9
CSCNC(=O)CCO ⇌ CSCNC(=O)CC=O + hydrogen, [H][H]: 19.8; 10.7
CSCNC(=O)CCO + chlorine, ClCl ⇌ O=C(CCO)NCSCCl + hydrogen chloride, Cl: -26.6; -25.1
CSCNC(=O)CCO ⇌ C=CC(=O)NCSC + water, O: 10.7; -0.8
CSCNC(=O)CCO + chlorine, ClCl ⇌ CSCNC(=O)C(Cl)CO + hydrogen chloride, Cl: -28.8; -27.7
CSCNC(=O)CCO + hydrogen peroxide, OO ⇌ CS(=O)CNC(=O)CCO + water, O: -54.9; -52.0
CSCNC(=O)CCO + methane, C ⇌ ethanol, CCO + CSCNC(C)=O: 5.3; 1.8
CC(=O)OOCc1ccncc1 + chlorine, ClCl ⇌ O=C(CCl)OOCc1ccncc1 + hydrogen chloride, Cl: -22.3; -20.9
CC(=O)OOCc1ccncc1 + nitric acid, O[N+](=O)[O-] ⇌ CC(=O)OOCc1ccnc([N+](=O)[O-])c1 + water, O: -28.8; -27.2
CC(=O)OOCc1ccncc1 + nitric acid, O[N+](=O)[O-] ⇌ CC(=O)OOCc1ccncc1[N+](=O)[O-] + water, O: -27.0; -25.1
CC(=O)OOCc1ccncc1 + hydrogen, [H][H] ⇌ acetic acid, CC(=O)O + OCc1ccncc1: -73.9; -78.1
CC(=O)OOCc1ccncc1 + chlorine, ClCl ⇌ CC(=O)OOC(Cl)c1ccncc1 + hydrogen chloride, Cl: -29.6; -28.9
CC(=O)OOCc1ccncc1 + methane, C ⇌ ethane, CC + O=COOCc1ccncc1: 10.3; 10.0
CC(=O)OOCc1ccncc1 + chlorine, ClCl ⇌ CC(=O)OOCc1ccncc1Cl + hydrogen chloride, Cl: -28.7; -28.0
CC(=O)OOCc1ccncc1 + chlorine, ClCl ⇌ CC(=O)OOCc1ccnc(Cl)c1 + hydrogen chloride, Cl: -30.8; -30.1